Isomers (calculated, isolated molecules, 298.15 K)

C7H9NS (±0.8 kJ/mol)

| isomer | enthalpy above the lowest of these (kJ/mol) |
| --- | --- |
| C=CCS/C=C\CC#N | 1 |
| C=CCS/C=C/CC#N | 0 |

C6H12N2O (±1.7 kJ/mol)

| isomer | enthalpy above the lowest of these (kJ/mol) |
| --- | --- |
| N[C@H]1CCC[C@H](C=O)N1 | 0 |
| N=C(CC1CC1)OCN | 69 |
| C=CCOC(=N)CCN | 75 |

C6H10N2O4 (±2 kJ/mol)

| isomer | enthalpy above the lowest of these (kJ/mol) |
| --- | --- |
| CC(=O)CN(C)C(=O)C[N+](=O)[O-] | 51 |
| O=C1C[C@H]([N+](=O)[O-])CCN1CO | 0 |
| CN(C[C@H]1CO1)C(=O)C[N+](=O)[O-] | 168 |

C8H16N2O (±0.9 kJ/mol)

| isomer | enthalpy above the lowest of these (kJ/mol) |
| --- | --- |
| CC(C)[C@H]1C(=O)N[C@H]1N(C)C | 14 |
| CC(C)[C@H]1C(=O)N[C@@H]1N(C)C | 0 |

C13H29NSSi (±1.1 kJ/mol)

| isomer | enthalpy above the lowest of these (kJ/mol) |
| --- | --- |
| CCN(C)[C@H]1CCS[C@@](C)(C[Si](C)(C)C)C1 | 0 |
| CCN(C)[C@H]1CCS[C@](C)(C[Si](C)(C)C)C1 | 2 |

C7H15BFNO2 (±0.9 kJ/mol)

| isomer | enthalpy above the lowest of these (kJ/mol) |
| --- | --- |
| C[C@H]1NCCC[C@H](F)[C@@H]1B(O)O | 18 |
| C[C@H]1NCCC[C@H](F)[C@H]1B(O)O | 0 |
| C[C@H]1NCCC[C@@H](F)[C@@H]1B(O)O | 13 |
| C[C@H]1NCCC[C@@H](F)[C@H]1B(O)O | 3 |

C7H8O2S (±0.8 kJ/mol)

| isomer | enthalpy above the lowest of these (kJ/mol) |
| --- | --- |
| C#C[C@H]1C[C@H](SC)C(=O)O1 | 0 |
| C#C[C@H]1C[C@@H](SC)C(=O)O1 | 5 |

C12H17N (±1 kJ/mol)

| isomer | enthalpy above the lowest of these (kJ/mol) |
| --- | --- |
| CC(C)C/C=C\c1cccc(N)c1 | 8 |
| CC(C)C/C=C/c1cccc(N)c1 | 0 |